Electron affinities of radicals (calculated, gas phase, 298.15 K, ±0.02 eV)

radical: anion; electron affinity (eV)
- [O]CCn1ccc(=O)cc1: O=c1ccn(CC[O-])cc1; 2.857
- [C]#CCN1C(=O)CC(=O)NC1=O: [C-]#CCN1C(=O)CC(=O)NC1=O; 3.434
- C#CCN1C(=O)[CH]C(=O)NC1=O: C#CCn1c(=O)[cH-]c(=O)[nH]c1=O; 3.517
- C#CCN1C(=O)CC(=O)[N]C1=O: C#CCN1C(=O)CC(=O)[N-]C1=O; 4.345
- [O]B(O)n1ccc(=O)cc1: O=c1ccn(B([O-])O)cc1; 4.408